Distorted molecules, calculated positions (Å) and forces (eV/Å, ±0.009). Atoms in the order of the SMILES, hydrogens last

## N#Cc1nccc(OC(F)(F)F)n1

Energy above the relaxed shape: 0.410 eV

atom x y z Fx Fy Fz
N1 -0.496 -3.369 -2.177 0.017 0.022 0.049
C2 -0.235 -2.606 -1.348 -0.044 -0.001 -0.107
C3 0.091 -1.644 -0.316 -0.292 -0.273 -0.704
N4 0.643 -2.121 0.787 -0.740 -0.564 -1.866
C5 0.889 -1.167 1.631 3.027 -2.681 6.043
C6 0.677 0.141 1.555 -0.866 2.285 -1.275
C7 0.091 0.494 0.342 -0.085 0.536 -0.045
O8 -0.164 1.818 0.166 -0.038 -0.028 -0.063
C9 -0.761 2.256 -0.991 0.018 0.040 -0.010
F10 -0.024 2.003 -2.056 0.001 -0.005 -0.004
F11 -1.961 1.734 -1.159 -0.015 -0.012 -0.002
F12 -0.880 3.563 -0.860 -0.009 0.011 -0.004
N13 -0.209 -0.370 -0.599 0.010 -0.120 -0.024
H14 1.385 -1.576 2.631 -1.043 0.988 -2.066
H15 0.910 0.882 2.303 0.057 -0.197 0.078

## C[C@H](C#N)C=O

Energy above the relaxed shape: 0.371 eV

atom x y z Fx Fy Fz
C1 0.026 0.825 0.984 -6.126 -0.026 -0.753
C2 -0.368 -0.204 -0.068 -0.127 0.027 -0.028
C3 0.001 -1.568 0.314 0.022 -0.059 0.025
N4 0.316 -2.644 0.599 -0.008 0.043 -0.014
C5 0.227 0.102 -1.440 0.000 -0.044 0.007
O6 0.755 1.149 -1.699 0.017 0.042 -0.003
H7 -0.280 1.814 0.656 -0.100 -0.004 -0.009
H8 0.974 0.829 1.108 6.414 0.016 0.814
H9 -0.451 0.595 1.933 -0.096 0.017 -0.039
H10 -1.454 -0.203 -0.212 0.009 -0.016 -0.008
H11 0.126 -0.698 -2.191 -0.005 0.003 0.005

## C=C(/C=C/OC(F)(F)F)[Si](C)(C)C

Energy above the relaxed shape: 1.717 eV

atom x y z Fx Fy Fz
C1 1.406 2.244 -0.735 1.540 1.491 -0.265
C2 0.593 1.295 -0.318 -1.959 -1.513 1.638
C3 -0.600 1.676 0.541 -0.263 -4.260 -1.176
C4 -1.560 0.774 1.003 5.693 1.631 -2.820
O5 -2.520 1.287 1.719 -3.574 -1.238 2.039
C6 -3.351 0.292 2.203 -1.139 0.701 -0.073
F7 -3.971 -0.445 1.228 1.473 0.474 0.916
F8 -2.691 -0.543 3.047 -0.944 0.819 -1.060
F9 -4.344 0.921 2.815 0.608 -0.418 0.469
Si10 0.995 -0.525 -0.676 0.967 0.760 -0.546
C11 2.586 -0.488 -1.713 -1.014 -2.865 -1.572
C12 -0.352 -1.244 -1.697 0.140 -1.030 -2.015
C13 1.355 -1.444 0.913 -5.154 -5.078 -4.652
H14 1.175 3.288 -0.478 0.316 -0.331 -0.280
H15 2.384 2.028 -1.223 -1.071 0.293 0.210
H16 -0.761 2.684 0.678 -0.396 2.133 0.516
H17 -1.436 -0.295 0.898 -0.345 0.071 0.053
H18 3.360 -0.133 -1.061 0.705 0.574 -0.317
H19 2.867 -1.633 -1.985 -0.605 2.501 0.661
H20 2.402 0.010 -2.726 0.702 -0.302 1.630
H21 -1.258 -1.355 -1.133 -0.687 0.131 0.076
H22 -0.079 -2.308 -2.016 -0.243 1.376 0.284
H23 -0.543 -0.633 -2.660 0.230 -0.934 1.622
H24 0.465 -1.564 1.503 -0.316 0.313 0.575
H25 1.585 -2.549 0.629 0.083 1.855 0.440
H26 2.069 -1.018 1.370 5.253 2.846 3.648

## C=C(C)CC(Br)=C=O

Energy above the relaxed shape: 4.614 eV

atom x y z Fx Fy Fz
C1 1.940 -0.734 -0.778 -6.127 4.255 3.407
C2 0.547 -0.467 -0.249 5.010 2.983 -5.556
C3 -0.475 -1.483 -0.431 -0.359 -2.593 2.670
C4 0.022 1.079 -0.349 3.392 -2.805 5.003
C5 -0.698 1.270 1.185 19.635 -5.595 -2.514
Br6 0.397 1.027 2.667 -0.255 0.017 -0.025
C7 -1.742 1.659 1.059 -20.781 6.028 2.339
O8 -2.896 1.887 1.366 1.958 0.199 -2.045
H9 1.987 -1.737 -0.911 1.533 -2.703 -0.708
H10 2.647 0.106 -0.728 0.028 -1.048 -0.233
H11 -1.322 -1.405 -1.128 0.402 0.658 0.432
H12 -0.775 -1.564 0.651 -1.147 -0.186 -0.918
H13 -0.052 -2.513 -0.551 0.010 0.895 -0.336
H14 -0.706 1.096 -1.062 -1.895 0.385 -1.931
H15 0.920 1.744 -0.529 -1.406 -0.487 0.416